Conformers of O/N=C/[C@@H]1CC[C@@H](Oc2nnc[nH]2)[C@@H]([C@H](O)c2ccccc2)C1, computed (gas phase, atoms numbered as in the SMILES, hydrogens last, ±0.4 kJ/mol)

conformer	shape	relative energy (kJ/mol)
1	H24-O1-N2-C3 180°; N2-C3-C4-C5 123°; C6-C7-O8-C9 -163°; C7-O8-C9-N10 10°; C7-C14-C15-O16 60°; C3 on C4 equatorial; O8 on C7 equatorial; C15 on C14 axial	0.00
2	H24-O1-N2-C3 -180°; N2-C3-C4-C5 4°; C6-C7-O8-C9 -163°; C7-O8-C9-N10 9°; C7-C14-C15-O16 61°; C3 on C4 equatorial; O8 on C7 equatorial; C15 on C14 axial	0.62
3	H24-O1-N2-C3 180°; N2-C3-C4-C5 3°; C6-C7-O8-C9 -157°; C7-O8-C9-N10 12°; C7-C14-C15-O16 48°; C3 on C4 equatorial; O8 on C7 equatorial; C15 on C14 axial	5.09
4	H24-O1-N2-C3 -179°; N2-C3-C4-C5 3°; C6-C7-O8-C9 -168°; C7-O8-C9-N10 14°; C7-C14-C15-O16 -72°; C3 on C4 equatorial; O8 on C7 equatorial; C15 on C14 axial	5.67
5	H24-O1-N2-C3 179°; N2-C3-C4-C5 3°; C6-C7-O8-C9 51°; C7-O8-C9-N10 -8°; C7-C14-C15-O16 56°; C3 on C4 equatorial; O8 on C7 equatorial; C15 on C14 axial; hydrogen bond O16-H···N10 1.90 Å	8.30